# Calculated geometry of O=C1OC[C@H](c2ccco2)[C@@H]1C1CC1, C11H12O3 (gas phase, Å, at the energy minimum)

26
C11H12O3
H 0.7732 -1.9006 0.4522
C 1.1437 -0.6900 -2.1073
H -1.3726 0.8724 -0.3248
H 2.2849 0.7040 0.0096
C -0.0097 -0.0196 2.3322
C 1.3334 0.1742 0.0936
H -1.3317 -0.2702 -3.1917
C -1.8169 -0.1089 -2.2410
C -1.5942 -1.1451 -1.1724
C 0.6569 0.6164 1.3350
H -0.9744 -1.9917 -1.4349
H -1.0414 0.8749 4.1283
C -0.0569 2.1764 2.6971
H -0.1625 -1.0800 2.4250
H 2.5263 -1.6126 0.5468
O 1.7440 -1.6396 -1.3443
O 0.6376 1.9636 1.5457
H -2.4043 -1.3684 -0.4954
C 0.5514 0.3900 -1.2176
C 1.6059 -1.3253 0.0475
C -0.9443 0.2084 -1.0637
H 0.7591 1.3624 -1.6605
C -0.4758 1.0025 3.2232
H -0.1557 3.2010 3.0026
O 1.1051 -0.7667 -3.3003
H -2.7813 0.3726 -2.2848

Rotational constants (GHz): 1.329, 0.503, 0.443